Computed geometry (gas phase, Å, at the energy minimum)

22
C4H11N3O3S
H -0.1740 0.4331 -3.5102
H 1.5731 0.1050 3.2609
H -0.6466 -0.8385 3.1713
O -0.9230 1.4504 -1.4290
C -0.9285 -0.1015 2.4229
H 0.5871 -0.9901 -0.1031
N -0.0767 1.2060 0.6636
H 0.9386 1.7478 3.0398
C 0.2590 -0.5629 -3.5361
N 0.1650 -0.4920 -0.8760
C 1.2888 0.8477 2.5191
H -0.0789 -1.1142 -4.4100
N 0.2572 0.2796 1.6625
C -0.3512 0.7657 -0.6108
H -1.6601 -0.5415 1.7494
S -0.3446 -1.4371 -2.1399
O 0.3878 -2.6491 -1.9646
O -1.7654 -1.4519 -2.1971
H 1.3427 -0.5366 -3.4868
H -1.3793 0.7621 2.9286
H 2.1533 1.1019 1.9136
H -0.6243 2.0160 0.9318

Structure: CN(C)NC(=O)NS(C)(=O)=O

14
C3H6F2N2O
C 0.7336 -1.0614 -2.0072
O -1.3817 -0.3233 -0.4180
F 0.9925 -0.1487 -2.9843
H -1.4346 0.1566 2.5217
H 0.9433 0.5693 1.4657
H -0.2689 -1.4505 -2.1376
C -1.0585 1.0163 1.9672
H -1.8742 1.4308 1.3844
N 0.0248 0.6603 1.0712
C -0.2557 -0.0677 -0.0456
H -0.6985 1.7677 2.6636
F 1.6523 -2.0412 -2.1793
H 1.7466 -0.0119 -0.5706
N 0.8789 -0.4964 -0.7310

Structure: CNC(=O)NC(F)F

16
C4H8N2O2
H -2.9971 0.9266 -1.9031
H -2.2155 2.2201 -0.8482
H -0.8923 -0.4635 -1.7265
C 1.5603 -1.5297 1.5661
N 0.1622 1.0285 -0.6222
C -2.2444 1.1883 -1.1723
N 0.6723 -0.8115 0.6736
H 1.1229 -2.4990 1.7877
C 1.1380 0.3184 0.0647
O -2.0571 0.2310 -0.1270
H 2.5161 -1.6732 1.0729
C -1.0163 0.4068 -1.0918
O 2.2953 0.6881 0.1053
H 1.7352 -0.9896 2.4971
H 0.5336 1.7971 -1.1531
H -0.3130 -0.8385 0.8768

Structure: CNC(=O)N[C@@H]1CO1

15
C4H7N3O
H -0.7115 2.5890 -1.5362
C 1.4242 -2.2503 1.0716
H -1.0099 -1.0464 0.9752
H -1.1367 3.2777 0.0462
H 0.9663 -2.0492 -0.9599
C -0.0104 0.1881 -0.3031
H -0.1263 -3.0976 -0.0460
H 0.5293 2.7952 -0.3003
N 2.1624 -2.3160 1.9586
O 0.9924 0.3117 -0.9770
H -1.7398 1.0323 0.3373
C 0.4360 -2.1672 -0.0190
N -0.7874 1.2379 0.0945
N -0.4739 -1.0540 0.1229
C -0.5146 2.5487 -0.4648

Structure: CNC(=O)NCC#N